**Reaction enthalpies from bond strengths, computed (gas phase, 298.15 K, bond dissociation enthalpies in kJ/mol, ±2 kJ/mol)**

CC(C)c1ccc(C(C)(C)C)s1 + O → CC(C)(C)O + CC(C)c1cccs1: ΔH 41.3 kJ/mol
  broken: C-C in CC(C)c1ccc(C(C)(C)C)s1 438.4, O-H in O 496.4
  formed: C-O in CC(C)(C)O 402.1, C-H in CC(C)c1cccs1 491.4

CC(C)c1ccc(N)s1 + N → CN + CCc1ccc(N)s1: ΔH 52.7 kJ/mol
  broken: C-C in CC(C)c1ccc(N)s1 302.8, N-H in N 448.6
  formed: C-N in CN 352.4, C-H in CCc1ccc(N)s1 346.3